Tautomeric equilibria (calculated, gas phase, 298.15 K, machine-learned potential, ±0.5 kcal/mol)

| tautomer A | tautomer B | ΔH (A to B) (kcal/mol) | ΔG (A to B) (kcal/mol) | B at equilibrium (%) |
| --- | --- | --- | --- | --- |
| O=C1C=CC=CC1[N+](=O)[O-] | O=C1CC=CC=C1[N+](=O)[O-] | 0.0 | 0.0 | 51 |
| O=C1C=CC=CC1[N+](=O)[O-] | O=[N+]([O-])c1ccccc1O | -28.1 | -26.8 | >99 |